Calculated isomers of C12H13NO2S (gas phase, 298.15 K, ±0.011 eV):

isomer	relative enthalpy (eV)
C=C[C@@H](S/C=C\Oc1ccccc1)C(N)=O	0.000
C=C[C@@H](S/C=C/Oc1ccccc1)C(N)=O	0.025